## Computed reaction energies (isolated molecules, 298.15 K, machine-learned potential, ±3 kJ/mol)

reaction,type,reaction enthalpy (kJ/mol)
CC(C)c1ccc(C=O)nc1 + ClCl (chlorine) → CC(C)c1cnc(C=O)cc1Cl + Cl (hydrogen chloride),chlorination of the aromatic ring,-117
CC(C)c1ccc(C=O)nc1 + ClCl (chlorine) → CC(C)(Cl)c1ccc(C=O)nc1 + Cl (hydrogen chloride),chlorination of a saturated carbon,-126
CC(C)c1ccc(C=O)nc1 + NO (hydroxylamine) → CC(C)c1ccc(C=NO)nc1 + O (water),oxime formation,-55
CC(C)c1ccc(C=O)nc1 + ClCl (chlorine) → CC(CCl)c1ccc(C=O)nc1 + Cl (hydrogen chloride),chlorination of a saturated carbon,-117
CC(C)c1ccc(CN)nc1 + ClCl (chlorine) → CC(C)c1ccc(CN)nc1Cl + Cl (hydrogen chloride),chlorination of the aromatic ring,-129
CC(C)c1ccc(CN)nc1 + O[N+](=O)[O-] (nitric acid) → CC(C)c1cnc(CN)c([N+](=O)[O-])c1 + O (water),nitration of the aromatic ring with nitric acid,-113
CC(C)c1ccc(CN)nc1 + ClCl (chlorine) → CC(C)c1cnc(CN)c(Cl)c1 + Cl (hydrogen chloride),chlorination of the aromatic ring,-122